# Conformers of CC(=O)OC[C@H](N)O (computed, gas phase, atoms numbered as in the SMILES, hydrogens last, machine-learned potential, ±0.4 kJ/mol)

conformer,shape,ΔE (kJ/mol)
1,C1-C2-O4-C5 -177°; C2-O4-C5-C6 -89°; O4-C5-C6-N7 178°; C5-C6-N7-H15 175°; C5-C6-O8-H17 35°; hydrogen bond O8-H···O3 2.07 Å,0.00
2,C1-C2-O4-C5 177°; C2-O4-C5-C6 91°; O4-C5-C6-N7 63°; C5-C6-N7-H15 179°; C5-C6-O8-H17 -23°; hydrogen bond O8-H···O3 2.07 Å,1.40
3,C1-C2-O4-C5 180°; C2-O4-C5-C6 -178°; O4-C5-C6-N7 177°; C5-C6-N7-H15 -68°; C5-C6-O8-H17 -51°,2.52
4,C1-C2-O4-C5 180°; C2-O4-C5-C6 -180°; O4-C5-C6-N7 64°; C5-C6-N7-H15 -58°; C5-C6-O8-H17 53°,3.29
5,C1-C2-O4-C5 180°; C2-O4-C5-C6 179°; O4-C5-C6-N7 -63°; C5-C6-N7-H15 74°; C5-C6-O8-H17 166°,7.67